## Bond dissociation enthalpies (calculated, isolated molecules, 298.15 K, ±0.5 kcal/mol)

### NC(=O)C1CCOCC1

| bond | radicals formed | bond dissociation enthalpy (kcal/mol) |
| --- | --- | --- |
| C-N | amino radical, [NH2] + O=[C]C1CCOCC1 | 98.3 |
| C-C | N[C]=O + [CH]1CCOCC1 | 85.9 |
| N-H | [NH]C(=O)C1CCOCC1 + hydrogen atom, [H] | 111.7 |
| C-H | NC(=O)[C]1CCOCC1 + hydrogen atom, [H] | 91.9 |
| C-H | NC(=O)C1[CH]COCC1 + hydrogen atom, [H] | 100.9 |
| C-H | NC(=O)C1C[CH]OCC1 + hydrogen atom, [H] | 95.9 |

### C=CCC(=O)CCO

| bond | radicals formed | bond dissociation enthalpy (kcal/mol) |
| --- | --- | --- |
| C-C | vinyl radical, [CH]=C + [CH2]C(=O)CCO | 94.2 |
| C-C | allyl radical, [CH2]C=C + O=[C]CCO | 69.9 |
| C-C | C=CC[C]=O + [CH2]CO | 86.2 |
| C-C | [CH2]C(=O)CC=C + [CH2]O | 83.3 |
| C-O | [CH2]CC(=O)CC=C + hydroxyl radical, [OH] | 96.2 |
| C-H | [CH]=CCC(=O)CCO + hydrogen atom, [H] | 111.1 |
| C-H | C=[C]CC(=O)CCO + hydrogen atom, [H] | 108.6 |
| C-H | C=C[CH]C(=O)CCO + hydrogen atom, [H] | 82.8 |
| C-H | C=CCC(=O)[CH]CO + hydrogen atom, [H] | 94.0 |
| C-H | C=CCC(=O)C[CH]O + hydrogen atom, [H] | 94.8 |
| O-H | C=CCC(=O)CC[O] + hydrogen atom, [H] | 107.6 |

### FC(Cl)c1ccco1

| bond | radicals formed | bond dissociation enthalpy (kcal/mol) |
| --- | --- | --- |
| C-F | fluorine atom, [F] + Cl[CH]c1ccco1 | 95.6 |
| C-Cl | F[CH]c1ccco1 + chlorine atom, [Cl] | 70.5 |
| C-C | F[CH]Cl + [c]1ccco1 | 109.0 |
| C-H | F[C](Cl)c1ccco1 + hydrogen atom, [H] | 88.0 |
| C-H | FC(Cl)c1[c]cco1 + hydrogen atom, [H] | 120.4 |
| C-H | FC(Cl)c1c[c]co1 + hydrogen atom, [H] | 120.3 |
| C-H | FC(Cl)c1cc[c]o1 + hydrogen atom, [H] | 120.3 |

### [SiH3]C1C=CC=C1

| bond | radicals formed | bond dissociation enthalpy (kcal/mol) |
| --- | --- | --- |
| C-Si | [SiH3] + [CH]1C=CC=C1 | 71.8 |
| Si-H | [SiH2]C1C=CC=C1 + hydrogen atom, [H] | 91.9 |
| C-H | [SiH3][C]1C=CC=C1 + hydrogen atom, [H] | 84.3 |
| C-H | [SiH3]C1[C]=CC=C1 + hydrogen atom, [H] | 116.5 |
| C-H | [SiH3]C1C=[C]C=C1 + hydrogen atom, [H] | 115.9 |

### C=CCCCC(F)Cl

| bond | radicals formed | bond dissociation enthalpy (kcal/mol) |
| --- | --- | --- |
| C-C | vinyl radical, [CH]=C + [CH2]CCC(F)Cl | 100.1 |
| C-C | allyl radical, [CH2]C=C + [CH2]CC(F)Cl | 74.8 |
| C-C | [CH2]CC=C + [CH2]C(F)Cl | 90.6 |
| C-C | [CH2]CCC=C + F[CH]Cl | 92.4 |
| C-F | C=CCCC[CH]Cl + fluorine atom, [F] | 111.6 |
| C-Cl | C=CCCC[CH]F + chlorine atom, [Cl] | 85.7 |
| C-H | [CH]=CCCCC(F)Cl + hydrogen atom, [H] | 111.3 |
| C-H | C=[C]CCCC(F)Cl + hydrogen atom, [H] | 107.7 |
| C-H | C=C[CH]CCC(F)Cl + hydrogen atom, [H] | 85.5 |
| C-H | C=CC[CH]CC(F)Cl + hydrogen atom, [H] | 99.3 |
| C-H | C=CCC[CH]C(F)Cl + hydrogen atom, [H] | 99.1 |
| C-H | C=CCCC[C](F)Cl + hydrogen atom, [H] | 97.8 |

### NCNC(=O)C(N)C=O

| bond | radicals formed | bond dissociation enthalpy (kcal/mol) |
| --- | --- | --- |
| C-N | amino radical, [NH2] + [CH2]NC(=O)C(N)C=O | 82.4 |
| C-N | [CH2]N + [NH]C(=O)C(N)C=O | 97.7 |
| C-N | [NH]CN + NC([C]=O)C=O | 102.1 |
| C-C | NCN[C]=O + N[CH]C=O | 66.1 |
| C-N | NCNC(=O)[CH]C=O + amino radical, [NH2] | 79.4 |
| C-C | N[CH]C(=O)NCN + formyl radical, [CH]=O | 72.7 |
| N-H | [NH]CNC(=O)C(N)C=O + hydrogen atom, [H] | 102.3 |
| C-H | N[CH]NC(=O)C(N)C=O + hydrogen atom, [H] | 92.8 |
| N-H | NC[N]C(=O)C(N)C=O + hydrogen atom, [H] | 113.0 |
| C-H | NCNC(=O)[C](N)C=O + hydrogen atom, [H] | 76.9 |
| N-H | [NH]C(C=O)C(=O)NCN + hydrogen atom, [H] | 102.1 |
| C-H | NCNC(=O)C(N)[C]=O + hydrogen atom, [H] | 93.5 |

### COc1ccc(C)o1

| bond | radicals formed | bond dissociation enthalpy (kcal/mol) |
| --- | --- | --- |
| C-O | methyl radical, [CH3] + Cc1ccc([O])o1 | 43.2 |
| C-O | methoxy radical, C[O] + Cc1cc[c]o1 | 108.6 |
| C-C | COc1cc[c]o1 + methyl radical, [CH3] | 113.6 |
| C-H | [CH2]Oc1ccc(C)o1 + hydrogen atom, [H] | 98.8 |
| C-H | COc1[c]cc(C)o1 + hydrogen atom, [H] | 120.7 |
| C-H | COc1c[c]c(C)o1 + hydrogen atom, [H] | 119.4 |
| C-H | [CH2]c1ccc(OC)o1 + hydrogen atom, [H] | 85.6 |